Conformers of O[C@H]([C@H]1CO1)[C@H](O)CC(F)F, calculated (isolated molecules, atoms numbered as in the SMILES, hydrogens last, ±0.004 eV):

| conformer | shape | relative energy (eV) |
| --- | --- | --- |
| 1 | H12-O1-C2-C3 -43°; O1-C2-C3-C4 -36°; O1-C2-C6-O7 -60°; C2-C6-O7-H18 47°; C2-C6-C8-C9 62°; hydrogen bond O1-H···O5 2.18 Å; hydrogen bond O7-H···O1 2.24 Å | 0.000 |
| 2 | H12-O1-C2-C3 163°; O1-C2-C3-C4 88°; O1-C2-C6-O7 -54°; C2-C6-O7-H18 178°; C2-C6-C8-C9 -167°; hydrogen bond O1-H···O7 2.12 Å | 0.039 |
| 3 | H12-O1-C2-C3 161°; O1-C2-C3-C4 90°; O1-C2-C6-O7 -54°; C2-C6-O7-H18 -82°; C2-C6-C8-C9 52°; hydrogen bond O1-H···O7 2.18 Å | 0.041 |
| 4 | H12-O1-C2-C3 78°; O1-C2-C3-C4 93°; O1-C2-C6-O7 56°; C2-C6-O7-H18 -172°; C2-C6-C8-C9 -173°; hydrogen bond O1-H···O7 2.18 Å | 0.070 |
| 5 | H12-O1-C2-C3 -46°; O1-C2-C3-C4 -27°; O1-C2-C6-O7 -175°; C2-C6-O7-H18 75°; C2-C6-C8-C9 -174°; hydrogen bond O1-H···O5 2.25 Å | 0.075 |